Relaxed molecules: computed positions (Å); atoms in the order of the SMILES, hydrogens last

C1: at (-0.933, -1.591, 2.411)
C2: at (-0.938, -1.199, 0.967)
O3: at (-1.899, -1.143, 0.246)
O4: at (0.312, -0.892, 0.543)
C5: at (0.406, -0.604, -0.837)
C6: at (1.846, -0.271, -1.278)
O7: at (2.902, -0.835, -1.246)
N8: at (1.434, 0.946, -1.749)
C9: at (0.047, 0.837, -1.302)
C10: at (-0.332, 1.799, -0.205)
Cl11: at (-0.291, 3.467, -0.839)
H12: at (-0.310, -2.473, 2.543)
H13: at (-0.497, -0.791, 3.005)
H14: at (-1.946, -1.793, 2.734)
H15: at (-0.075, -1.379, -1.427)
H16: at (1.927, 1.686, -2.220)
H17: at (-0.680, 0.872, -2.111)
H18: at (0.371, 1.753, 0.621)
H19: at (-1.343, 1.607, 0.144)

SMILES: CC(=O)O[C@@H]1C(=O)N[C@@H]1CCl

O1: at (-1.311, -1.641, 2.176)
N2: at (-0.278, -1.084, 1.837)
O3: at (0.342, -0.271, 2.501)
C4: at (0.236, -1.391, 0.478)
Si5: at (-0.709, -0.421, -0.827)
O6: at (-0.557, 1.207, -0.543)
C7: at (0.508, 1.964, -0.812)
F8: at (0.479, 2.417, -2.064)
F9: at (1.653, 1.277, -0.672)
F10: at (0.550, 3.002, 0.001)
H11: at (0.079, -2.455, 0.316)
H12: at (1.294, -1.147, 0.467)
H13: at (-0.140, -0.774, -2.134)
H14: at (-2.144, -0.683, -0.725)

SMILES: O=[N+]([O-])C[SiH2]OC(F)(F)F

C1: at (-2.736, -2.461, 1.064)
O2: at (-1.670, -1.890, 0.345)
C3: at (-1.837, -0.494, 0.200)
C4: at (-0.642, 0.078, -0.537)
C5: at (-0.822, 1.579, -0.759)
N6: at (-0.672, 2.315, 0.497)
C7: at (0.636, -0.231, 0.240)
N8: at (1.800, 0.513, -0.232)
C9: at (2.197, 0.076, -1.560)
C10: at (2.906, 0.320, 0.690)
H11: at (-3.691, -2.295, 0.554)
H12: at (-2.804, -2.040, 2.071)
H13: at (-2.550, -3.529, 1.133)
H14: at (-2.758, -0.288, -0.362)
H15: at (-1.929, -0.017, 1.183)
H16: at (-0.601, -0.407, -1.516)
H17: at (-0.116, 1.911, -1.526)
H18: at (-1.828, 1.759, -1.143)
H19: at (-1.006, 3.262, 0.384)
H20: at (0.317, 2.380, 0.704)
H21: at (0.472, 0.047, 1.284)
H22: at (0.823, -1.315, 0.221)
H23: at (1.396, 0.254, -2.275)
H24: at (2.447, -0.995, -1.582)
H25: at (3.071, 0.641, -1.881)
H26: at (2.625, 0.671, 1.682)
H27: at (3.769, 0.893, 0.352)
H28: at (3.203, -0.737, 0.768)

SMILES: COC[C@@H](CN)CN(C)C

C1: at (1.092, 3.095, -1.217)
C2: at (0.665, 1.846, -1.404)
C3: at (0.061, 1.383, -2.702)
C4: at (-1.275, 0.662, -2.546)
O5: at (-2.250, 1.456, -1.902)
C6: at (0.775, 0.848, -0.291)
O7: at (-0.513, 0.723, 0.316)
C8: at (-0.620, -0.204, 1.306)
C9: at (0.335, -1.003, 1.787)
C10: at (0.062, -1.994, 2.877)
C11: at (0.252, -3.435, 2.413)
H12: at (1.538, 3.399, -0.280)
H13: at (1.005, 3.841, -1.995)
H14: at (-0.069, 2.242, -3.361)
H15: at (0.757, 0.692, -3.193)
H16: at (-1.670, 0.425, -3.532)
H17: at (-1.131, -0.282, -2.011)
H18: at (-1.980, 1.519, -0.981)
H19: at (1.083, -0.133, -0.668)
H20: at (1.495, 1.176, 0.461)
H21: at (-1.627, -0.224, 1.697)
H22: at (1.341, -0.974, 1.386)
H23: at (-0.957, -1.856, 3.244)
H24: at (0.726, -1.799, 3.721)
H25: at (1.259, -3.588, 2.026)
H26: at (0.097, -4.138, 3.232)
H27: at (-0.450, -3.677, 1.616)

SMILES: C=C(CCO)CO/C=C/CC

N1: at (2.684, 0.347, -5.498)
C2: at (2.213, 0.400, -4.198)
C3: at (0.845, 0.538, -3.942)
C4: at (0.385, 0.652, -2.641)
C5: at (1.272, 0.626, -1.562)
C6: at (0.822, 0.713, -0.158)
O7: at (1.601, 0.489, 0.765)
C8: at (-0.586, 1.093, 0.118)
C9: at (-1.257, 0.692, 1.206)
C10: at (-0.699, -0.221, 2.277)
O11: at (0.144, 0.501, 3.154)
C12: at (-1.791, -0.836, 3.100)
C13: at (-1.997, -0.709, 4.443)
C14: at (-3.142, -1.429, 4.891)
C15: at (-3.779, -2.085, 3.879)
S16: at (-2.992, -1.834, 2.376)
C17: at (2.639, 0.479, -1.824)
C18: at (3.106, 0.372, -3.118)
H19: at (3.593, -0.068, -5.616)
H20: at (2.023, 0.049, -6.192)
H21: at (0.146, 0.557, -4.768)
H22: at (-0.678, 0.741, -2.470)
H23: at (-1.076, 1.743, -0.594)
H24: at (-2.270, 1.049, 1.352)
H25: at (-0.127, -1.018, 1.791)
H26: at (0.909, 0.727, 2.607)
H27: at (-1.345, -0.125, 5.070)
H28: at (-3.475, -1.459, 5.917)
H29: at (-4.660, -2.701, 3.930)
H30: at (3.323, 0.450, -0.988)
H31: at (4.166, 0.267, -3.308)

SMILES: Nc1ccc(C(=O)/C=C\[C@@H](O)c2cccs2)cc1

C1: at (-2.441, 2.291, 0.324)
C2: at (-2.206, 2.721, -0.915)
C3: at (-0.847, 2.981, -1.508)
C4: at (0.276, 2.896, -0.521)
C5: at (1.190, 1.927, -0.425)
C6: at (1.288, 0.692, -1.273)
C7: at (0.997, -0.548, -0.463)
C8: at (2.013, -1.424, -0.090)
C9: at (1.738, -2.551, 0.678)
C10: at (0.434, -2.808, 1.075)
C11: at (0.120, -3.991, 1.938)
F12: at (-1.042, -4.563, 1.598)
F13: at (0.012, -3.646, 3.232)
F14: at (1.063, -4.935, 1.868)
C15: at (-0.594, -1.941, 0.711)
C16: at (-0.310, -0.819, -0.052)
H17: at (-1.635, 2.096, 1.018)
H18: at (-3.452, 2.125, 0.670)
H19: at (-3.046, 2.901, -1.577)
H20: at (-0.857, 3.981, -1.951)
H21: at (-0.692, 2.294, -2.342)
H22: at (0.326, 3.705, 0.199)
H23: at (1.932, 2.005, 0.363)
H24: at (2.294, 0.616, -1.691)
H25: at (0.593, 0.743, -2.110)
H26: at (3.029, -1.229, -0.405)
H27: at (2.532, -3.228, 0.960)
H28: at (-1.609, -2.148, 1.018)
H29: at (-1.107, -0.142, -0.329)

SMILES: C=CC/C=C\Cc1ccc(C(F)(F)F)cc1

C1: at (-0.618, -4.443, -1.797)
O2: at (0.325, -3.850, -0.893)
C3: at (0.515, -2.556, -1.079)
O4: at (-0.003, -1.880, -1.932)
C5: at (1.527, -1.967, -0.093)
O6: at (2.321, -2.658, 0.489)
C7: at (1.465, -0.465, 0.030)
C8: at (0.137, -0.058, 0.639)
O9: at (-0.634, -0.911, 1.033)
C10: at (-0.181, 1.389, 0.754)
C11: at (-1.410, 1.756, 1.306)
C12: at (-1.755, 3.091, 1.435)
C13: at (-0.850, 4.048, 1.003)
F14: at (-1.177, 5.340, 1.122)
C15: at (0.377, 3.723, 0.454)
C16: at (0.707, 2.379, 0.331)
H17: at (-1.591, -3.973, -1.677)
H18: at (-0.658, -5.491, -1.529)
H19: at (-0.283, -4.317, -2.823)
H20: at (2.289, -0.132, 0.659)
H21: at (1.565, -0.015, -0.959)
H22: at (-2.084, 0.976, 1.629)
H23: at (-2.699, 3.399, 1.856)
H24: at (1.047, 4.506, 0.136)
H25: at (1.663, 2.112, -0.096)

SMILES: COC(=O)C(=O)CC(=O)c1ccc(F)cc1

C1: at (-1.614, 0.458, -1.917)
S2: at (-1.299, 0.832, -0.191)
O3: at (-1.934, -0.239, 0.608)
C4: at (0.502, 0.460, -0.213)
C5: at (0.731, -1.017, -0.486)
O6: at (0.718, -1.567, -1.548)
O7: at (0.971, -1.661, 0.674)
C8: at (0.872, -0.762, 1.790)
C9: at (1.080, 0.621, 1.186)
F10: at (0.449, 1.588, 1.933)
H11: at (-1.062, 1.157, -2.543)
H12: at (-2.683, 0.606, -2.046)
H13: at (-1.333, -0.570, -2.133)
H14: at (0.958, 1.082, -0.978)
H15: at (1.633, -1.044, 2.509)
H16: at (-0.124, -0.829, 2.221)
H17: at (2.135, 0.886, 1.133)

SMILES: C[S@@](=O)[C@@H]1C(=O)OC[C@@H]1F